**Reaction enthalpies from bond strengths, computed (isolated molecules, 298.15 K, bond dissociation enthalpies in kJ/mol, ±2 kJ/mol)**

CC(=O)NN1CCN(Br)CC1 + Cl (hydrogen chloride) → CC(=O)NN1CCN(Cl)CC1 + Br (hydrogen bromide): ΔH 23.0 kJ/mol
  broken: N-Br in CC(=O)NN1CCN(Br)CC1 204.2, Cl-H in Cl (hydrogen chloride) 431.1
  formed: N-Cl in CC(=O)NN1CCN(Cl)CC1 247.6, Br-H in Br (hydrogen bromide) 364.7